Calculated geometry and vibrations (gas phase, Å, at the energy minimum)

**O=P(O)(O)O[P@@](=O)(O)OC[C@@H]1CO1, C3H8O8P2**

Frequencies (harmonic, cm-1): 26, 37, 41, 104, 166, 181, 195, 241, 257, 286, 304, 322, 376, 384, 418, 434, 456, 485, 512, 558, 612, 652, 670, 746, 761, 846, 857, 921, 939, 989, 995, 1000, 1042, 1072, 1078, 1125, 1138, 1166, 1192, 1198, 1201, 1279, 1296, 1314, 1357, 1419, 1446, 1512, 1532, 3070, 3128, 3137, 3155, 3240, 3483, 3504, 3857
Zero-point energy: 381 kJ/mol
Entropy at 298.15 K (vibrations below 60 cm^-1 counted as 60): 481.3 J/(mol K)
Rotational constants (GHz): 1.650, 0.355, 0.347

21
O=P(O)(O)O[P@@](=O)(O)OC[C@@H]1CO1 C3H8O8P2
O -2.86 0.54 -2.23
H 2.66 0.21 1.09
H -0.16 0.14 2.68
O -1.48 -1.12 -0.63
O -0.50 1.01 -1.59
C 2.65 -0.71 1.66
O -2.30 2.62 -0.78
P -1.93 1.73 -1.86
O -1.68 2.41 -3.25
O 2.02 -1.82 0.98
H 1.35 -1.88 2.99
P -0.29 -0.28 -0.72
H 3.55 -0.97 2.19
O 0.98 -0.90 -1.37
H -2.68 -0.25 -1.68
C 0.07 -0.52 1.85
H -1.69 3.37 -3.15
O 0.18 0.30 0.68
H -0.74 -1.24 1.72
C 1.37 -1.23 2.11
H 1.49 -1.39 -0.68

**O=P(O)(O)O[P@@](=O)(O)OCCO, C2H8O8P2**

Frequencies (harmonic, cm-1): 53, 72, 86, 103, 125, 165, 190, 217, 238, 276, 305, 308, 346, 380, 400, 421, 455, 483, 511, 522, 553, 629, 643, 721, 792, 920, 926, 959, 986, 1008, 1010, 1026, 1079, 1094, 1128, 1138, 1230, 1257, 1311, 1321, 1336, 1369, 1416, 1463, 1499, 1506, 3017, 3070, 3087, 3152, 3360, 3684, 3856, 3860
Zero-point energy: 365 kJ/mol
Entropy at 298.15 K (vibrations below 60 cm^-1 counted as 60): 479.6 J/(mol K)
Rotational constants (GHz): 1.051, 0.688, 0.512

20
O=P(O)(O)O[P@@](=O)(O)OCCO C2H8O8P2
O -1.76 0.34 0.19
O 2.32 0.30 -2.67
H -0.97 -2.04 2.42
H -2.72 -0.53 1.75
O 0.53 -1.05 1.40
O 0.16 2.04 0.57
P 1.77 -0.07 -1.24
O 2.42 0.97 -0.31
H -1.07 -2.13 0.66
H 1.76 1.47 0.24
P -0.66 1.28 -0.38
C -1.69 -0.27 1.50
O 1.91 -1.49 -0.93
O -1.46 2.17 -1.38
C -0.80 -1.49 1.49
H 1.01 -1.57 0.74
H -2.21 1.73 -1.79
O 0.22 0.37 -1.34
H 2.55 -0.50 -3.16
H -1.31 0.46 2.21

**O=P(O)(O)O[P@@](=O)(O)OCCc1ccccc1, C8H12O7P2**

Frequencies (harmonic, cm-1): 30, 46, 72, 76, 80, 101, 112, 150, 195, 234, 266, 290, 313, 353, 368, 378, 399, 412, 426, 440, 464, 493, 502, 516, 532, 576, 583, 609, 627, 716, 759, 771, 778, 817, 863, 911, 927, 945, 953, 975, 991, 993, 1009, 1017, 1019, 1049, 1049, 1075, 1104, 1124, 1144, 1171, 1172, 1202, 1227, 1234, 1295, 1329, 1334, 1341, 1364, 1381, 1419, 1482, 1489, 1518, 1533, 1629, 1653, 3051, 3072, 3105, 3136, 3169, 3178, 3184, 3196, 3206, 3602, 3647, 3717
Zero-point energy: 566 kJ/mol
Entropy at 298.15 K (vibrations below 60 cm^-1 counted as 60): 542.0 J/(mol K)
Rotational constants (GHz): 0.537, 0.419, 0.297

29
O=P(O)(O)O[P@@](=O)(O)OCCc1ccccc1 C8H12O7P2
H 2.10 -2.54 -1.70
C -0.13 0.90 1.55
H 1.44 0.75 3.00
O 1.98 -2.66 -0.74
H -2.28 2.85 -1.03
H 2.14 -0.53 0.97
H 0.04 3.56 -0.55
O 1.18 -1.40 -3.27
O 0.05 0.84 -2.84
C -1.68 2.30 -0.32
O -1.33 -1.20 -2.70
C 0.39 2.01 0.88
C 0.73 0.10 2.49
O 0.40 -0.75 -0.97
H -1.86 -0.35 1.79
C -1.44 0.51 1.28
H 0.12 -0.39 3.25
P 0.54 -2.22 -0.32
H -3.22 0.88 0.14
H -1.43 -2.05 -2.22
C -2.21 1.20 0.35
H 1.41 2.32 1.08
H 2.19 -1.50 2.45
C 1.54 -0.96 1.76
O 0.64 -1.95 1.21
P 0.14 -0.69 -2.55
O -0.57 -3.07 -0.72
C -0.37 2.70 -0.05
H -0.50 1.32 -2.20

**O=P(O)(O)O[P@@](=O)(O)OC[SiH3], CH8O7P2Si**

Frequencies (harmonic, cm-1): 23, 47, 65, 111, 141, 148, 166, 198, 252, 276, 305, 316, 372, 406, 427, 458, 488, 516, 522, 551, 587, 603, 636, 767, 779, 865, 877, 919, 938, 942, 957, 968, 990, 1005, 1077, 1106, 1160, 1180, 1263, 1299, 1315, 1335, 1484, 2264, 2279, 2284, 3050, 3109, 3556, 3606, 3855
Zero-point energy: 316 kJ/mol
Entropy at 298.15 K (vibrations below 60 cm^-1 counted as 60): 483.7 J/(mol K)
Rotational constants (GHz): 1.706, 0.378, 0.360

19
O=P(O)(O)O[P@@](=O)(O)OC[SiH3] CH8O7P2Si
O 2.80 2.09 0.27
H 2.70 0.14 0.80
H 1.16 1.52 -2.10
O 0.82 3.72 0.28
O 0.44 1.25 0.33
O 2.06 -0.60 0.83
H -1.65 -3.98 0.47
P 0.84 -0.26 -0.07
C -1.53 -1.31 -0.16
H 1.32 4.11 1.00
Si -2.46 -2.76 0.62
O 1.00 -0.34 -1.52
H -2.71 -2.48 2.04
H -1.31 -1.49 -1.21
P 1.45 2.38 -0.21
H -2.10 -0.38 -0.08
H -3.73 -2.89 -0.11
O -0.27 -1.15 0.56
O 1.18 2.43 -1.74

**O=P(O)(O)O[P@@](=O)(O)OCc1ccc(Cl)cc1, C7H9ClO7P2**

Frequencies (harmonic, cm-1): 14, 23, 44, 69, 75, 121, 135, 184, 192, 259, 267, 276, 290, 307, 343, 368, 388, 406, 415, 420, 443, 468, 494, 518, 550, 572, 602, 629, 642, 669, 740, 776, 815, 844, 849, 867, 923, 944, 970, 986, 989, 992, 1002, 1037, 1075, 1078, 1120, 1127, 1166, 1184, 1199, 1248, 1276, 1292, 1314, 1316, 1346, 1411, 1443, 1510, 1534, 1624, 1649, 3093, 3157, 3183, 3190, 3215, 3216, 3555, 3589, 3851
Zero-point energy: 466 kJ/mol
Entropy at 298.15 K (vibrations below 60 cm^-1 counted as 60): 546.9 J/(mol K)
Rotational constants (GHz): 0.558, 0.235, 0.188

26
O=P(O)(O)O[P@@](=O)(O)OCc1ccc(Cl)cc1 C7H9ClO7P2
C 3.04 0.87 0.69
O -0.90 -0.67 -1.26
H -1.83 1.68 -1.41
C 1.76 -0.94 1.60
H -0.54 -1.39 2.94
H 2.01 2.73 0.41
O -1.35 -1.43 1.10
H -0.21 -0.71 -4.24
Cl 4.53 1.48 0.08
C 2.97 -0.45 1.12
H -1.34 0.13 2.47
C 0.64 -0.12 1.66
P -1.35 0.05 -2.62
O -3.08 -1.69 -0.57
H 1.70 -1.97 1.93
C 1.93 1.70 0.75
H -3.28 -1.53 -1.51
H -0.14 1.84 1.27
H 3.84 -1.08 1.07
O -1.37 1.56 -2.27
O -0.09 -0.05 -3.55
O -2.42 0.71 0.17
P -2.00 -0.67 -0.09
C -0.67 -0.67 2.14
C 0.73 1.20 1.24
O -2.57 -0.58 -3.12